Geometry (computed, gas phase, Å, at the energy minimum)

O=C[C@@]12CCC[C@@]13CCC[C@]3(C(=O)Oc1cccnc1)CS2, C17H19NO3S

41
C17H19NO3S
C -1.96 0.54 1.53
H 2.09 1.51 -1.23
C -1.00 -1.41 -2.74
C -0.31 -2.24 -3.61
H 1.16 -2.15 1.76
C -1.40 -0.90 1.39
H 0.99 -2.47 0.02
O 1.63 3.10 -0.07
H -2.66 0.76 0.72
H -0.13 0.25 3.58
H -3.05 -0.02 -5.01
C 1.87 0.94 0.93
H 0.48 -2.88 -3.23
C 1.85 1.92 -0.24
C -0.74 1.52 1.44
H -2.51 0.66 2.46
N -0.57 -2.29 -4.92
C 2.65 1.54 2.13
C 0.78 0.27 2.97
C 0.46 0.57 1.48
H 1.17 2.32 3.49
C 1.08 -1.69 0.77
H 1.29 -0.68 3.09
H -2.06 -1.55 0.81
C -1.53 -1.50 -5.38
C 1.73 1.40 3.35
H -1.25 -1.36 2.36
H -0.77 2.10 0.53
H -2.56 0.05 -2.55
S 2.57 -0.68 0.40
C -2.01 -0.60 -3.22
H -0.72 2.21 2.28
H 2.89 2.58 1.93
C -2.28 -0.64 -4.58
H -1.72 -1.55 -6.45
H 3.58 0.99 2.27
O -0.25 0.70 -1.30
H 2.27 1.19 4.27
C -0.31 -0.36 -0.75
O -0.70 -1.51 -1.39
C -0.04 -0.67 0.72

Rotational constants (GHz): 0.566, 0.177, 0.172

O=C[C@@]12CCC[C@]13CCC[C@@]3(C(=O)Oc1cccnc1)CS2, C17H19NO3S

41
C17H19NO3S
C 1.95 -0.14 0.59
H 3.78 0.31 -2.92
C -3.37 -1.48 1.41
C -4.29 -2.08 2.25
N -3.99 -0.37 3.90
H 2.62 -1.97 -1.27
C -3.11 0.21 3.09
C 1.18 -0.54 -2.05
O 0.97 1.36 -3.68
H -3.12 -1.90 0.44
C 2.54 1.16 -1.31
H 1.55 -1.07 0.98
H 3.08 1.66 -0.51
H 4.28 -0.22 -1.32
C -2.78 -0.31 1.85
H 1.23 -0.56 -4.22
O -0.52 -1.35 0.94
O -1.90 0.42 1.06
H 2.70 -1.80 -3.03
C -0.03 0.78 -0.31
H -2.64 1.13 3.42
H -4.78 -3.00 1.97
H -0.66 1.46 -2.31
H -2.00 0.82 -1.32
C 1.36 0.29 -0.78
H 2.32 1.72 1.74
C 2.50 -1.28 -2.10
H 0.89 2.71 0.07
C -4.56 -1.50 3.48
H -0.36 2.31 1.26
C -0.94 0.75 -1.55
H 2.25 1.89 -2.05
H 3.03 -0.21 0.57
C 1.48 1.09 1.46
C 3.41 0.00 -1.94
S -0.61 -0.98 -2.18
C 0.42 1.90 0.63
H -5.27 -1.95 4.16
C -0.77 -0.22 0.62
C 1.13 0.19 -3.42
H 1.03 0.74 2.39

Rotational constants (GHz): 0.658, 0.169, 0.155